## Reaction energies, calculated (isolated molecules, 298.15 K, ±0.05 eV)

| reaction | heat of reaction (eV) | ΔG (eV) |
| --- | --- | --- |
| CSc1cncc(OC(F)(F)F)c1OC(F)(F)F + O[N+](=O)[O-] = CSc1cnc([N+](=O)[O-])c(OC(F)(F)F)c1OC(F)(F)F + O | -0.900 | -0.840 |
| CSc1cncc(OC(F)(F)F)c1OC(F)(F)F + ClCl = CSc1c(Cl)ncc(OC(F)(F)F)c1OC(F)(F)F + Cl | -1.211 | -1.165 |
| CSc1cnccc1NC(=O)c1ccc2ccccc2c1 + ClCl = CSc1cncc(Cl)c1NC(=O)c1ccc2ccccc2c1 + Cl | -1.022 | -0.985 |
| CSc1cnccc1NC(=O)c1ccc2ccccc2c1 + C = CSc1cnccc1NC=O + Cc1ccc2ccccc2c1 | 0.409 | 0.251 |